**Calculated deprotonation enthalpies (isolated molecules, 298.15 K, machine-learned potential, ±2 kJ/mol)**

**CN(Cc1ccccc1)C(=O)CBr**

| ion formed | atom | deprotonation enthalpy (kJ/mol) |
| --- | --- | --- |
| CN(Cc1ccccc1)C(=O)[CH-]Br | C | 1514.1 |

**CN(Cc1ccccc1)C(=O)CC#N**

| ion formed | atom | deprotonation enthalpy (kJ/mol) |
| --- | --- | --- |
| CN(Cc1ccccc1)C(=O)[CH-]C#N | C | 1436.3 |